# Calculated electron affinities of radicals (gas phase, 298.15 K, ±2 kJ/mol)

radical,anion,electron affinity (kJ/mol)
[CH2]S(=O)(=O)c1cc(C(N)=O)ccn1,[CH2-]S(=O)(=O)c1cc(C(N)=O)ccn1,252
[CH2]C(=O)Oc1cccc(S(=O)(=O)NCS)c1,[CH2-]C(=O)Oc1cccc(S(=O)(=O)NCS)c1,262
CC(=O)Oc1cccc(S(=O)(=O)[N]CS)c1,CC(=O)Oc1cccc(S(=O)(=O)[N-]CS)c1,344
CS(=O)(=O)c1cc(C([NH])=O)ccn1,CS(=O)(=O)c1cc(C([NH-])=O)ccn1,358